# Calculated enthalpies of isomers (isolated molecules, 298.15 K)

## C8H12O4 (±0.2 kcal/mol)

isomer	relative enthalpy (kcal/mol)
COC[C@H]1COC(=O)[C@@H]1[C@H]1CO1	0.0
COC[C@H]1COC(=O)[C@@H]1[C@@H]1CO1	0.2
COC[C@H]1COC(=O)[C@H]1[C@H]1CO1	0.8
COC[C@H]1COC(=O)[C@H]1[C@@H]1CO1	1.1

## C11H16N2 (±0.2 kcal/mol)

isomer	relative enthalpy (kcal/mol)
Nc1ccc([C@H]2CC[C@@H](N)C2)cc1	0.0
Nc1ccc([C@H]2CC[C@H](N)C2)cc1	0.5

## C7H12ClNO (±0.5 kcal/mol)

isomer	relative enthalpy (kcal/mol)
C=C(C)CN(C=O)CCCl	0.0
O=CN(CCl)CC1CCC1	7.8
O=CN(CCCl)CC1CC1	9.7
C=CCCC(=N)OCCCl	11.0

## C7H15NOS (±0.2 kcal/mol)

isomer	relative enthalpy (kcal/mol)
CS[C@H]1NC[C@@H](C(C)C)O1	0.0
CS[C@H]1NC[C@H](C(C)C)O1	0.4

## C14H25N (±0.2 kcal/mol)

isomer	relative enthalpy (kcal/mol)
C1CC[C@H]2CCCN[C@@H]3CCC[C@]23CC1	0.0
C1CC[C@H]2CCCN[C@H]3CCC[C@]23CC1	1.9
C1CC[C@H]2CCCN[C@@H]3CCC[C@@]23CC1	2.1
C1CC[C@H]2CCCN[C@H]3CCC[C@@]23CC1	4.6

## C7H13NO (±0.19 kcal/mol)

isomer	relative enthalpy (kcal/mol)
C=C(/C=C/CN)CCO	0.0
C=C(/C=C\CN)CCO	1.5